Computed reaction energies (isolated molecules, 298.15 K, ±2 to 5 kJ/mol):

reaction: type | reaction enthalpy (kJ/mol)
C[Si](C)(COC1CCc2nncnc21)c1nnno1 + chlorine, ClCl -> C[Si](C)(COC1(Cl)CCc2nncnc21)c1nnno1 + hydrogen chloride, Cl: chlorination of a saturated carbon | -133.8
C[Si](C)(COC1CCc2nncnc21)c1nnno1 + chlorine, ClCl -> C[Si](C)(COC1CC(Cl)c2nncnc21)c1nnno1 + hydrogen chloride, Cl: chlorination of a saturated carbon | -114.6
C[Si](C)(COC1CCc2nncnc21)c1nnno1 + nitric acid, O[N+](=O)[O-] -> C[Si](C)(COC1CCc2nnc([N+](=O)[O-])nc21)c1nnno1 + water, O: nitration of the aromatic ring with nitric acid | -95.9
C[Si](C)(COC1CCc2nncnc21)c1nnno1 + chlorine, ClCl -> C[Si](C)(COC1CCc2nnc(Cl)nc21)c1nnno1 + hydrogen chloride, Cl: chlorination of the aromatic ring | -117.4
O=CCCCCCCO + chlorine, ClCl -> O=CCCCCCC(O)Cl + hydrogen chloride, Cl: chlorination of a saturated carbon | -142.8
O=CCCCCCCO + methane, C -> CCCC=O + 1-butanol, CCCCO: exchange of groups with methane | 14.6
O=CCCCCCCO -> C=CCCCCC=O + water, O: loss of water | 37.0
O=CCCCCCCO + hydrogen, [H][H] -> OCCCCCCCO: hydrogenation of the C=O bond | -70.9
OC1NCC2CCCC21 -> C1=C2CCCC2CN1 + water, O: loss of water | 73.6
OC1NCC2CCCC21 + chlorine, ClCl -> OC1NCC2(Cl)CCCC12 + hydrogen chloride, Cl: chlorination of a saturated carbon | -136.3
OC1NCC2CCCC21 + chlorine, ClCl -> OC1(Cl)NCC2CCCC21 + hydrogen chloride, Cl: chlorination of a saturated carbon | -150.3
OC1NCC2CCCC21 -> O=C1NCC2CCCC12 + hydrogen, [H][H]: loss of hydrogen from the alcohol | -4.1
CSCNC(=O)OCCO + chlorine, ClCl -> CSC(Cl)NC(=O)OCCO + hydrogen chloride, Cl: chlorination of a saturated carbon | -109.2
CSCNC(=O)OCCO + water, O -> CSCN + O=C(O)OCCO: hydrolysis of the C(=O)-N bond | 37.8
CSCNC(=O)OCCO + methane, C -> CCOC(=O)NCSC + methanol, CO: exchange of groups with methane | 27.2
CSCNC(=O)OCCO + hydrogen peroxide, OO -> CS(=O)CNC(=O)OCCO + water, O: oxidation of the sulfur atom with hydrogen peroxide | -218.3
CC(=O)OC1CC1S(C)=O + hydrogen, [H][H] -> CC(=O)OC(C)CS(C)=O: opening of the three-membered ring with hydrogen | -160.8
CC(=O)OC1CC1S(C)=O + methane, C -> ethane, CC + CS(=O)C1CC1OC=O: exchange of groups with methane | 42.9
CC(=O)OC1CC1S(C)=O + hydrogen, [H][H] -> CC(=O)OCCCS(C)=O: opening of the three-membered ring with hydrogen | -149.3
CC(=O)OC1CC1S(C)=O + water, O -> acetic acid, CC(=O)O + CS(=O)C1CC1O: hydrolysis of the C(=O)-O bond | 5.1
Brc1ccc(-c2ccccc2)cn1 + chlorine, ClCl -> Clc1cc(-c2ccccc2)cnc1Br + hydrogen chloride, Cl: chlorination of the aromatic ring | -111.2
Brc1ccc(-c2ccccc2)cn1 + nitric acid, O[N+](=O)[O-] -> O=[N+]([O-])c1cc(-c2ccccc2)cnc1Br + water, O: nitration of the aromatic ring with nitric acid | -91.0
Brc1ccc(-c2ccccc2)cn1 + chlorine, ClCl -> Clc1cc(Br)ncc1-c1ccccc1 + hydrogen chloride, Cl: chlorination of the aromatic ring | -113.9
Brc1ccc(-c2ccccc2)cn1 + nitric acid, O[N+](=O)[O-] -> O=[N+]([O-])c1ccc(-c2ccc(Br)nc2)cc1 + water, O: nitration of the aromatic ring with nitric acid | -124.7